Reaction energies (calculated, gas phase, 298.15 K, machine-learned potential, ±0.02 eV)

{"reaction": "O=C(O)C(=O)F + O (water) ⇌ O=CC(=O)F + OO (hydrogen peroxide)", "heat_of_reaction_ev": 3.694}
{"reaction": "C=O (formaldehyde) + CC(=O)F ⇌ O=CC(=O)F + C (methane)", "heat_of_reaction_ev": 0.090}